# Electron affinities of radicals, computed (gas phase, 298.15 K, from a machine-learned potential, ±0.6 kcal/mol)

radical: anion; electron affinity (kcal/mol)
Cc1ccc(C([O])CC(C)(C)C)cc1: Cc1ccc(C([O-])CC(C)(C)C)cc1; 54.2